Geometry (calculated, gas phase, Å, at the energy minimum)

21
C6H11NO3
H -2.483 -1.614 -0.137
H -1.189 0.488 1.141
N 0.868 0.752 0.853
H 1.393 -2.442 -0.050
O 2.823 1.807 1.379
H -2.517 0.840 -1.491
C 1.662 1.836 1.021
H 1.134 2.775 0.796
H 1.776 -0.996 -1.012
C 1.372 -0.590 1.059
O -2.900 -0.772 -0.337
H -0.052 0.399 -1.682
H -2.121 -0.706 -2.258
C -0.655 -0.026 -0.868
C -0.495 0.838 0.374
H 2.430 -0.518 1.304
C -2.096 -0.150 -1.318
H -0.725 1.878 0.142
C 1.150 -1.393 -0.207
O -0.214 -1.352 -0.603
H 0.839 -1.056 1.891
SMILES: O=CN1CCO[C@@H](CO)C1